Computed conformers (gas phase, atoms numbered as in the SMILES, hydrogens last, from a machine-learned potential, ±0.4 kJ/mol)

C=C[C@@H](O/C=C\c1ccco1)N(C)C

conformer: shape | relative energy (kJ/mol)
1: C1-C2-C3-O4 136°; C2-C3-O4-C5 -173°; C3-O4-C5-C6 -179°; C5-C6-C7-C8 -3°; C2-C3-N12-C13 74° | 0.0
2: C1-C2-C3-O4 126°; C2-C3-O4-C5 -71°; C3-O4-C5-C6 -176°; C5-C6-C7-C8 0°; C2-C3-N12-C13 -57° | 0.9
3: C1-C2-C3-O4 -1°; C2-C3-O4-C5 -84°; C3-O4-C5-C6 170°; C5-C6-C7-C8 178°; C2-C3-N12-C13 -63° | 2.3
4: C1-C2-C3-O4 -1°; C2-C3-O4-C5 -82°; C3-O4-C5-C6 174°; C5-C6-C7-C8 -179°; C2-C3-N12-C13 -63° | 2.4
5: C1-C2-C3-O4 109°; C2-C3-O4-C5 67°; C3-O4-C5-C6 -172°; C5-C6-C7-C8 0°; C2-C3-N12-C13 55° | 5.2

COc1cccc(Sc2cscn2)c1N(C)C

1: C1-O2-C3-C4 0°; C6-C7-S8-C9 126°; C7-S8-C9-C10 139°; C7-C14-N15-C16 -105° | 0.0
2: C1-O2-C3-C4 -1°; C6-C7-S8-C9 -113°; C7-S8-C9-C10 16°; C7-C14-N15-C16 -133° | 0.5

CC(=O)CC[C@@H](C=O)C(C)=O

1: C1-C2-C4-C5 160°; C2-C4-C5-C6 -81°; C4-C5-C6-C7 -70°; C5-C6-C7-O8 -12°; C5-C6-C9-C10 88° | 0.0
2: C1-C2-C4-C5 -171°; C2-C4-C5-C6 70°; C4-C5-C6-C7 70°; C5-C6-C7-O8 -91°; C5-C6-C9-C10 99° | 3.1
3: C1-C2-C4-C5 175°; C2-C4-C5-C6 -67°; C4-C5-C6-C7 169°; C5-C6-C7-O8 125°; C5-C6-C9-C10 166° | 3.5
4: C1-C2-C4-C5 176°; C2-C4-C5-C6 -67°; C4-C5-C6-C7 169°; C5-C6-C7-O8 122°; C5-C6-C9-C10 169° | 3.6
5: C1-C2-C4-C5 178°; C2-C4-C5-C6 -67°; C4-C5-C6-C7 176°; C5-C6-C7-O8 -164°; C5-C6-C9-C10 161° | 4.8